Isomers (computed, gas phase, 298.15 K)

C7H10O2 (±0.8 kJ/mol):

| isomer | enthalpy above the lowest of these (kJ/mol) |
| --- | --- |
| C=C[C@@H]1C[C@@H](C)OC1=O | 3.1 |
| C=C[C@@H]1C[C@H](C)OC1=O | 0.0 |

C12H11NO (±3 kJ/mol):

| isomer | enthalpy above the lowest of these (kJ/mol) |
| --- | --- |
| N#C/C=C\[C@@H]1C[C@@H]1Oc1ccccc1 | 61.2 |
| C#C[C@@H]1CC(=O)N(c2ccccc2)C1 | 0.0 |

C6H9N3O2 (±2 kJ/mol):

| isomer | enthalpy above the lowest of these (kJ/mol) |
| --- | --- |
| CC(C)c1cc([N+](=O)[O-])n[nH]1 | 324.7 |
| CC(=O)Oc1cc(CN)n[nH]1 | 64.3 |
| COc1cc(NC(C)=O)[nH]n1 | 58.0 |
| CN(C)c1cc(C(=O)O)n[nH]1 | 54.4 |
| COC(=O)c1cc(CN)n[nH]1 | 54.3 |
| COc1c[nH]c(NC(C)=O)n1 | 0.0 |

C11H12OS (±1 kJ/mol):

| isomer | enthalpy above the lowest of these (kJ/mol) |
| --- | --- |
| C=C[C@@H](S/C=C/O)c1ccccc1 | 15.9 |
| C=C[C@@H](S/C=C\O)c1ccccc1 | 0.0 |